# Calculated conformers (gas phase, atoms numbered as in the SMILES, hydrogens last, ±0.1 kcal/mol)

## C=CC/C=N/C(=O)CCCO

| conformer | shape | ΔE (kcal/mol) |
| --- | --- | --- |
| 1 | C1-C2-C3-C4 115°; C2-C3-C4-N5 115°; C4-N5-C6-O7 -63°; N5-C6-C8-C9 -161°; C6-C8-C9-C10 76°; hydrogen bond O11-H···O7 2.28 Å | 0.00 |
| 2 | C1-C2-C3-C4 127°; C2-C3-C4-N5 -1°; C4-N5-C6-O7 -66°; N5-C6-C8-C9 -155°; C6-C8-C9-C10 75° | 0.00 |
| 3 | C1-C2-C3-C4 116°; C2-C3-C4-N5 -126°; C4-N5-C6-O7 -62°; N5-C6-C8-C9 -163°; C6-C8-C9-C10 77°; hydrogen bond O11-H···O7 2.25 Å | 0.37 |
| 4 | C1-C2-C3-C4 113°; C2-C3-C4-N5 112°; C4-N5-C6-O7 -57°; N5-C6-C8-C9 -92°; C6-C8-C9-C10 -50°; hydrogen bond O11-H···O7 2.17 Å | 0.91 |
| 5 | C1-C2-C3-C4 -112°; C2-C3-C4-N5 -116°; C4-N5-C6-O7 51°; N5-C6-C8-C9 168°; C6-C8-C9-C10 69°; hydrogen bond O11-H···O7 1.88 Å | 0.97 |

## C=CC/C=N\C(=O)CCCO

| conformer | shape | ΔE (kcal/mol) |
| --- | --- | --- |
| 1 | C1-C2-C3-C4 26°; C2-C3-C4-N5 -105°; C4-N5-C6-O7 82°; N5-C6-C8-C9 174°; C6-C8-C9-C10 -79°; hydrogen bond O11-H···O7 2.17 Å | 0.00 |
| 2 | C1-C2-C3-C4 -114°; C2-C3-C4-N5 123°; C4-N5-C6-O7 93°; N5-C6-C8-C9 175°; C6-C8-C9-C10 -65° | 0.95 |
| 3 | C1-C2-C3-C4 114°; C2-C3-C4-N5 93°; C4-N5-C6-O7 -81°; N5-C6-C8-C9 -166°; C6-C8-C9-C10 64° | 1.24 |
| 4 | C1-C2-C3-C4 114°; C2-C3-C4-N5 -67°; C4-N5-C6-O7 -68°; N5-C6-C8-C9 -172°; C6-C8-C9-C10 -87°; hydrogen bond O11-H···O7 1.99 Å | 1.54 |

## C[Si](C)(C)C/C=C/c1ccc(F)cc1

| conformer | shape | ΔE (kcal/mol) |
| --- | --- | --- |
| 1 | C1-Si2-C5-C6 68°; Si2-C5-C6-C7 -101°; C6-C7-C8-C9 171° | 0.00 |
| 2 | C1-Si2-C5-C6 -54°; Si2-C5-C6-C7 -101°; C6-C7-C8-C9 -168° | 0.03 |
| 3 | C1-Si2-C5-C6 173°; Si2-C5-C6-C7 15°; C6-C7-C8-C9 18° | 2.94 |

## C1=C[C@@H](c2ccncc2)[C@@H](c2cccs2)CC1

| conformer | shape | ΔE (kcal/mol) |
| --- | --- | --- |
| 1 | C2-C3-C4-C5 34°; C3-C10-C11-C12 96° | 0.00 |
| 2 | C2-C3-C4-C5 38°; C3-C10-C11-C12 -84° | 0.28 |
| 3 | C2-C3-C4-C5 33°; C3-C10-C11-C12 -110° | 1.47 |
| 4 | C2-C3-C4-C5 139°; C3-C10-C11-C12 25° | 3.86 |

## C1=C[C@@H](c2ccncc2)[C@H](c2cccs2)CC1

| conformer | shape | ΔE (kcal/mol) |
| --- | --- | --- |
| 1 | C2-C3-C4-C5 44°; C3-C10-C11-C12 107° | 0.00 |
| 2 | C2-C3-C4-C5 45°; C3-C10-C11-C12 -68° | 0.63 |
| 3 | C2-C3-C4-C5 28°; C3-C10-C11-C12 -21° | 1.69 |

## C=CCC[C@@H](O)[C@H](O)c1cccs1

| conformer | shape | ΔE (kcal/mol) |
| --- | --- | --- |
| 1 | C1-C2-C3-C4 119°; C2-C3-C4-C5 -66°; C3-C4-C5-O6 73°; C4-C5-O6-H22 -62°; C4-C5-C7-O8 -175°; hydrogen bond O8-H···O6 2.09 Å | 0.00 |
| 2 | C1-C2-C3-C4 -117°; C2-C3-C4-C5 63°; C3-C4-C5-O6 61°; C4-C5-O6-H22 -168°; C4-C5-C7-O8 -62°; hydrogen bond O8-H···O6 2.26 Å | 0.58 |
| 3 | C1-C2-C3-C4 3°; C2-C3-C4-C5 175°; C3-C4-C5-O6 -60°; C4-C5-O6-H22 174°; C4-C5-C7-O8 -179°; hydrogen bond O6-H···O8 2.20 Å | 0.92 |
| 4 | C1-C2-C3-C4 -123°; C2-C3-C4-C5 52°; C3-C4-C5-O6 51°; C4-C5-O6-H22 -78°; C4-C5-C7-O8 -178°; hydrogen bond O8-H···O6 2.14 Å | 1.03 |
| 5 | C1-C2-C3-C4 -134°; C2-C3-C4-C5 55°; C3-C4-C5-O6 -74°; C4-C5-O6-H22 170°; C4-C5-C7-O8 -178°; hydrogen bond O6-H···O8 2.17 Å | 1.99 |